Reaction enthalpies from bond strengths, calculated (isolated molecules, 298.15 K, bond dissociation enthalpies in kJ/mol, machine-learned potential, ±1.9 kJ/mol):

CSC(C)C(=O)O + Cl → CC(SCCl)C(=O)O + [H][H]
Broken: C-H in CSC(C)C(=O)O 395.0, Cl-H in Cl 431.1
Formed: C-Cl in CC(SCCl)C(=O)O 319.5, H-H in [H][H] 435.4
ΔH = 826.1 - 754.9 = 71.2 kJ/mol